Effects of one substituent, calculated (gas phase, 298.15 K, machine-learned potential, ±2 kJ/mol)

Bond dissociation enthalpy:

substituent	molecule	product	bond dissociation enthalpy (kJ/mol)
ethyl	CCc1ccc(C(F)(F)F)cc1	CCc1c[c]c(C(F)(F)F)cc1 + [H]	476.5
allyl	C=CCc1ccc(C(F)(F)F)cc1	C=CCc1c[c]c(C(F)(F)F)cc1 + [H]	477.1
vinyl	C=Cc1ccc(C(F)(F)F)cc1	C=Cc1c[c]c(C(F)(F)F)cc1 + [H]	477.7
fluoromethyl	FCc1ccc(C(F)(F)F)cc1	FCc1c[c]c(C(F)(F)F)cc1 + [H]	477.9
chloromethyl	FC(F)(F)c1ccc(CCl)cc1	FC(F)(F)c1[c]cc(CCl)cc1 + [H]	478.5
methoxycarbonyl	COC(=O)c1ccc(C(F)(F)F)cc1	COC(=O)c1c[c]c(C(F)(F)F)cc1 + [H]	478.7
trifluoromethoxy	FC(F)(F)Oc1ccc(C(F)(F)F)cc1	FC(F)(F)Oc1c[c]c(C(F)(F)F)cc1 + [H]	479.4
methylsulfonyl	CS(=O)(=O)c1ccc(C(F)(F)F)cc1	CS(=O)(=O)c1c[c]c(C(F)(F)F)cc1 + [H]	479.9

substituent	molecule	product	bond dissociation enthalpy (kJ/mol)
tert-butyl	CC(C)(C)C(=O)COC(F)(F)F	CC(C)(C)[C]=O + [CH2]OC(F)(F)F	329.5
acetyl	CC(=O)C(=O)COC(F)(F)F	CC(=O)[C]=O + [CH2]OC(F)(F)F	334.7
phenyl	O=C(COC(F)(F)F)c1ccccc1	O=[C]c1ccccc1 + [CH2]OC(F)(F)F	336.8
H	O=CCOC(F)(F)F	[CH]=O + [CH2]OC(F)(F)F	337.5
cyano	N#CC(=O)COC(F)(F)F	N#C[C]=O + [CH2]OC(F)(F)F	341.3
2-furyl	O=C(COC(F)(F)F)c1ccco1	O=[C]c1ccco1 + [CH2]OC(F)(F)F	343.6
dimethylamino	CN(C)C(=O)COC(F)(F)F	CN(C)[C]=O + [CH2]OC(F)(F)F	344.2
amino	NC(=O)COC(F)(F)F	N[C]=O + [CH2]OC(F)(F)F	363.7

Deprotonation enthalpy:

substituent	molecule	product	deprotonation enthalpy (kJ/mol)
cyano	N#Cc1ccc(C=O)[nH]1	N#Cc1ccc(C=O)[n-]1	1365.2
formyl	O=Cc1ccc(C=O)[nH]1	O=Cc1ccc(C=O)[n-]1	1387.2
carbamoyl	NC(=O)c1ccc(C=O)[nH]1	NC(=O)c1ccc(C=O)[n-]1	1388.8
fluoro	O=Cc1ccc(F)[nH]1	O=Cc1ccc(F)[n-]1	1398.1
hydroxy	O=Cc1ccc(O)[nH]1	O=Cc1ccc(O)[n-]1	1416.1
methoxy	COc1ccc(C=O)[nH]1	COc1ccc(C=O)[n-]1	1425.1
vinyl	C=Cc1ccc(C=O)[nH]1	C=Cc1ccc(C=O)[n-]1	1425.3
isopropyl	CC(C)c1ccc(C=O)[nH]1	CC(C)c1ccc(C=O)[n-]1	1439.4